Conformers (computed, isolated molecules, atoms numbered as in the SMILES, hydrogens last, machine-learned potential, ±0.4 kJ/mol)

**O=CCC(=O)/C=C\[N+](=O)[O-]**

conformer: shape, relative energy (kJ/mol)
1: O1-C2-C3-C4 -6°; C2-C3-C4-O5 -111°; C3-C4-C6-C7 84°; C6-C7-N8-O9 -2°, 0.0
2: O1-C2-C3-C4 -68°; C2-C3-C4-O5 -152°; C3-C4-C6-C7 -88°; C6-C7-N8-O9 4°, 3.7
3: O1-C2-C3-C4 -125°; C2-C3-C4-O5 -65°; C3-C4-C6-C7 78°; C6-C7-N8-O9 -179°, 6.2

**CC(C)(C)/C=C/C(=O)O**

1: C1-C2-C5-C6 -121°; C5-C6-C7-O8 0°; C6-C7-O9-H21 -180°, 0.0
2: C1-C2-C5-C6 -121°; C5-C6-C7-O8 -180°; C6-C7-O9-H21 180°, 1.3
3: C1-C2-C5-C6 0°; C5-C6-C7-O8 -1°; C6-C7-O9-H21 0°, 22.1
4: C1-C2-C5-C6 -120°; C5-C6-C7-O8 -161°; C6-C7-O9-H21 7°, 25.4

**O=C(O)/C=C/Br**

1: O1-C2-O3-H7 0°; O1-C2-C4-C5 0°, 0.0
2: O1-C2-O3-H7 0°; O1-C2-C4-C5 180°, 0.6
3: O1-C2-O3-H7 -180°; O1-C2-C4-C5 0°, 23.0
4: O1-C2-O3-H7 -170°; O1-C2-C4-C5 -154°, 29.3